Isomers of C9H13NOS (computed, gas phase, 298.15 K, from a machine-learned potential, ±0.2 kcal/mol)

isomer	enthalpy above the lowest of these (kcal/mol)
C#C[C@H]1C[C@@H](S)CC[C@@H]1C(N)=O	0.0
C#C[C@H]1C[C@H](S)CC[C@H]1C(N)=O	1.0
C#C[C@H]1C[C@H](S)CC[C@@H]1C(N)=O	1.0
C#C[C@H]1C[C@@H](S)CC[C@H]1C(N)=O	1.5